Distorted molecules, computed forces (eV/Å, ±0.009) and positions (Å). Atoms in the order of the SMILES, hydrogens last

## CN(/C=C\C(F)(F)F)CC(C)(C)C

Energy above the relaxed shape: 11.849 eV

| atom | Fx (eV/Å) | Fy (eV/Å) | Fz (eV/Å) | x (Å) | y (Å) | z (Å) |
| --- | --- | --- | --- | --- | --- | --- |
| C1 | 0.107 | 4.641 | -8.161 | 1.682 | -0.991 | -0.369 |
| N2 | 2.516 | -6.571 | -0.834 | 0.931 | 0.098 | 0.319 |
| C3 | -2.175 | 12.205 | -0.984 | 0.782 | -0.449 | 1.573 |
| C4 | 0.869 | -6.340 | 7.939 | 1.274 | -1.392 | 2.217 |
| C5 | -2.405 | 17.058 | -11.282 | 1.566 | -2.962 | 1.945 |
| F6 | -1.688 | -9.649 | 10.471 | 1.358 | -3.470 | 2.931 |
| F7 | 3.026 | -3.779 | -0.881 | 2.724 | -2.869 | 1.398 |
| F8 | 0.965 | -3.781 | 0.727 | 0.557 | -2.962 | 0.883 |
| C9 | -2.642 | -1.814 | 7.464 | 0.387 | 1.244 | -0.376 |
| C10 | 5.930 | 7.253 | 6.004 | -1.106 | 1.053 | -0.874 |
| C11 | -5.763 | 5.725 | -8.454 | -1.012 | 0.036 | -1.769 |
| C12 | -5.159 | -4.496 | -2.201 | -1.838 | 0.782 | 0.342 |
| C13 | -3.577 | -4.073 | -9.065 | -1.287 | 2.572 | -1.210 |
| H14 | 0.120 | 0.496 | 1.571 | 2.654 | -1.409 | -0.188 |
| H15 | -0.625 | -0.120 | 1.158 | 1.186 | -1.668 | -1.084 |
| H16 | -0.122 | -2.208 | 2.350 | 2.017 | -0.190 | -1.441 |
| H17 | -0.587 | -2.738 | -0.696 | 0.665 | 0.601 | 2.225 |
| H18 | 0.973 | -0.225 | -2.707 | 1.014 | -1.279 | 3.400 |
| H19 | 3.334 | 1.387 | -4.069 | 1.083 | 1.546 | -0.987 |
| H20 | -1.213 | 0.534 | -1.203 | 0.541 | 1.903 | 0.539 |
| H21 | 1.938 | -1.059 | 0.180 | -2.183 | 0.188 | -2.175 |
| H22 | 0.858 | -1.067 | 0.074 | -0.559 | 0.416 | -2.685 |
| H23 | 0.801 | -7.132 | 2.235 | -1.057 | -0.861 | -1.493 |
| H24 | -0.102 | 0.301 | -0.277 | -1.641 | -0.250 | 0.691 |
| H25 | 2.284 | 0.100 | 1.139 | -3.000 | 0.729 | -0.036 |
| H26 | 0.525 | 2.702 | 2.354 | -1.831 | 1.316 | 1.194 |
| H27 | 2.208 | 0.840 | 1.597 | -2.410 | 2.485 | -1.768 |
| H28 | 0.333 | 2.021 | 2.358 | -1.350 | 3.232 | -0.452 |
| H29 | -0.726 | -0.207 | 3.193 | -0.720 | 2.843 | -2.270 |

## Cc1ccc(-c2ccc(C(F)(F)F)cc2)cc1

Energy above the relaxed shape: 2.839 eV

| atom | Fx (eV/Å) | Fy (eV/Å) | Fz (eV/Å) | x (Å) | y (Å) | z (Å) |
| --- | --- | --- | --- | --- | --- | --- |
| C1 | 2.977 | -3.083 | 0.571 | 4.404 | -2.280 | 0.759 |
| C2 | -4.835 | 2.984 | -0.821 | 3.158 | -1.655 | 0.572 |
| C3 | 2.625 | -5.655 | 1.207 | 3.000 | -0.168 | 0.406 |
| C4 | -5.556 | 1.935 | -0.532 | 1.860 | 0.425 | 0.247 |
| C5 | 3.986 | -2.471 | 0.582 | 0.575 | -0.298 | 0.129 |
| C6 | -1.713 | -1.174 | -2.549 | -0.657 | 0.373 | -0.033 |
| C7 | 9.134 | -1.451 | 5.030 | -0.994 | 1.592 | 0.437 |
| C8 | -7.501 | 7.920 | 1.125 | -2.155 | 2.070 | 0.336 |
| C9 | 1.174 | -3.758 | -1.641 | -3.144 | 1.642 | -0.499 |
| C10 | -1.294 | -2.478 | 3.586 | -4.398 | 2.354 | -0.794 |
| F11 | 0.642 | 0.285 | -0.056 | -5.395 | 1.530 | -1.219 |
| F12 | 0.230 | 2.832 | -2.714 | -4.261 | 3.287 | -1.616 |
| F13 | -0.085 | 0.094 | -0.385 | -4.858 | 2.889 | 0.379 |
| C14 | -5.477 | 2.607 | -0.750 | -2.792 | 0.392 | -1.158 |
| C15 | 3.689 | -2.157 | -0.015 | -1.645 | -0.179 | -0.893 |
| C16 | 1.451 | 2.570 | 0.849 | 0.687 | -1.748 | 0.186 |
| C17 | -0.665 | 0.930 | -1.455 | 1.956 | -2.381 | 0.495 |
| H18 | -0.184 | 1.597 | -0.550 | 4.371 | -3.259 | 1.361 |
| H19 | -0.195 | 0.261 | -0.093 | 4.856 | -2.634 | -0.180 |
| H20 | 0.265 | 0.235 | 0.400 | 5.148 | -1.630 | 1.185 |
| H21 | 1.906 | 1.333 | 0.065 | 3.859 | 0.367 | 0.578 |
| H22 | -0.020 | -0.823 | -0.119 | 1.824 | 1.534 | 0.231 |
| H23 | -2.043 | -0.392 | -2.090 | -0.201 | 1.993 | 1.257 |
| H24 | 0.521 | -2.161 | -1.126 | -2.392 | 3.084 | 0.906 |
| H25 | 1.319 | 0.646 | 0.780 | -3.574 | -0.081 | -1.834 |
| H26 | -0.121 | -0.278 | 0.301 | -1.354 | -1.035 | -1.492 |
| H27 | -0.282 | -0.514 | -0.110 | -0.224 | -2.303 | 0.157 |
| H28 | 0.051 | 0.168 | 0.513 | 1.981 | -3.467 | 0.416 |

## N=C(CC=O)OCS

Energy above the relaxed shape: 3.238 eV

| atom | Fx (eV/Å) | Fy (eV/Å) | Fz (eV/Å) | x (Å) | y (Å) | z (Å) |
| --- | --- | --- | --- | --- | --- | --- |
| N1 | 1.292 | -1.214 | -3.672 | -1.166 | -0.503 | -0.277 |
| C2 | 3.692 | 2.239 | 5.390 | -0.123 | 0.143 | -0.145 |
| C3 | -11.243 | 3.987 | -6.920 | 0.329 | 0.996 | 1.181 |
| C4 | -0.413 | -5.976 | -3.765 | -0.980 | 1.515 | 2.094 |
| O5 | 3.148 | 3.100 | 1.118 | -2.089 | 0.917 | 1.966 |
| O6 | -3.273 | -0.763 | 1.242 | 1.135 | 0.132 | -0.819 |
| C7 | 2.185 | -2.390 | -0.973 | 0.975 | -0.755 | -1.841 |
| S8 | -3.283 | 0.994 | 1.323 | 1.088 | -2.612 | -1.526 |
| H9 | -1.275 | 0.604 | 1.768 | -1.876 | -0.264 | 0.335 |
| H10 | 6.692 | -4.531 | 5.980 | 0.934 | 0.629 | 1.754 |
| H11 | 1.124 | 1.761 | -0.331 | 0.678 | 1.852 | 0.706 |
| H12 | -0.670 | 1.708 | 1.894 | -0.545 | 2.080 | 2.854 |
| H13 | -1.925 | 0.100 | -1.078 | 0.116 | -0.550 | -2.372 |
| H14 | 0.932 | 0.208 | -0.871 | 1.813 | -0.635 | -2.470 |
| H15 | 3.016 | 0.174 | -1.106 | -0.356 | -2.717 | -0.991 |